Reaction enthalpies from bond strengths (computed, gas phase, 298.15 K, bond dissociation enthalpies in kJ/mol, machine-learned potential, ±2 kJ/mol):

N#Cc1ccc(C2CC2)o1 + OO -> N#Cc1ccc(O)o1 + OC1CC1: ΔH -206.8 kJ/mol
  broken: C-C in N#Cc1ccc(C2CC2)o1 513.7, O-O in OO 209.5
  formed: C-O in N#Cc1ccc(O)o1 500.4, C-O in OC1CC1 429.6